Calculated conformers (gas phase, atoms numbered as in the SMILES, hydrogens last, from a machine-learned potential, ±0.1 kcal/mol)

**c1csc(Oc2ccnnn2)c1**

| conformer | shape | ΔE (kcal/mol) |
| --- | --- | --- |
| 1 | S3-C4-O5-C6 1°; C4-O5-C6-C7 180° | 0.00 |
| 2 | S3-C4-O5-C6 86°; C4-O5-C6-C7 -179° | 0.39 |
| 3 | S3-C4-O5-C6 180°; C4-O5-C6-C7 180° | 1.03 |
| 4 | S3-C4-O5-C6 -142°; C4-O5-C6-C7 175° | 1.08 |

**c1n[nH]c(OC[C@H]2C[C@H]3CC[C@H]3N2)n1**

| conformer | shape | ΔE (kcal/mol) |
| --- | --- | --- |
| 1 | N3-C4-O5-C6 179°; C4-O5-C6-C7 -81°; O5-C6-C7-C8 180° | 0.00 |
| 2 | N3-C4-O5-C6 -179°; C4-O5-C6-C7 -178°; O5-C6-C7-C8 179° | 0.04 |
| 3 | N3-C4-O5-C6 33°; C4-O5-C6-C7 -90°; O5-C6-C7-C8 -40°; hydrogen bond N3-H···N13 1.92 Å | 0.61 |
| 4 | N3-C4-O5-C6 178°; C4-O5-C6-C7 178°; O5-C6-C7-C8 -62° | 0.64 |
| 5 | N3-C4-O5-C6 165°; C4-O5-C6-C7 -91°; O5-C6-C7-C8 -61° | 0.76 |

**c1n[nH]c(OC[C@H]2C[C@H]3CC[C@@H]3N2)n1**

| conformer | shape | ΔE (kcal/mol) |
| --- | --- | --- |
| 1 | N3-C4-O5-C6 -172°; C4-O5-C6-C7 -96°; O5-C6-C7-C8 -54°; hydrogen bond N13-H···N14 2.22 Å | 0.00 |
| 2 | N3-C4-O5-C6 177°; C4-O5-C6-C7 94°; O5-C6-C7-C8 165°; hydrogen bond N13-H···N14 2.22 Å | 0.60 |
| 3 | N3-C4-O5-C6 180°; C4-O5-C6-C7 -179°; O5-C6-C7-C8 177° | 0.73 |
| 4 | N3-C4-O5-C6 175°; C4-O5-C6-C7 -80°; O5-C6-C7-C8 -180° | 0.77 |
| 5 | N3-C4-O5-C6 36°; C4-O5-C6-C7 -98°; O5-C6-C7-C8 -55°; hydrogen bond N3-H···N13 1.98 Å | 0.81 |

**c1n[nH]c(OC[C@H]2C[C@@H]3CC[C@@H]3N2)n1**

| conformer | shape | ΔE (kcal/mol) |
| --- | --- | --- |
| 1 | N3-C4-O5-C6 179°; C4-O5-C6-C7 -82°; O5-C6-C7-C8 -180° | 0.00 |
| 2 | N3-C4-O5-C6 -180°; C4-O5-C6-C7 180°; O5-C6-C7-C8 179° | 0.10 |
| 3 | N3-C4-O5-C6 178°; C4-O5-C6-C7 177°; O5-C6-C7-C8 -61° | 0.60 |
| 4 | N3-C4-O5-C6 167°; C4-O5-C6-C7 -90°; O5-C6-C7-C8 -61° | 0.80 |
| 5 | N3-C4-O5-C6 179°; C4-O5-C6-C7 102°; O5-C6-C7-C8 -62° | 0.81 |

**c1n[nH]c2c1[C@H]1CCCC[C@H]1NC2**

| conformer | shape | ΔE (kcal/mol) |
| --- | --- | --- |
| 1 | C5 on C6 equatorial; N12 on C11 axial | 0.00 |
| 2 | differs in other angles | 4.68 |
| 3 | differs in other angles | 5.68 |

**c1n[nH]c2c1[C@H]1CCCC[C@@H]1NC2**

| conformer | shape | ΔE (kcal/mol) |
| --- | --- | --- |
| 1 | C5 on C6 equatorial; N12 on C11 equatorial | 0.00 |
| 2 | differs in other angles | 5.53 |